# Tautomeric equilibria, calculated (gas phase, 298.15 K, ±1.7 kJ/mol)

{"tautomer_a": "ON=CN1CCCNC1", "tautomer_b": "O=NCN1CCCNC1", "delta_h_a_to_b_kj_per_mol": 88, "delta_g_a_to_b_kj_per_mol": 87}